## Computed reaction thermochemistry (isolated molecules, 298.15 K, ±0.03 eV)

| reaction | type | ΔH (eV) | Gibbs energy of reaction (eV) |
| --- | --- | --- | --- |
| O=C(O)C1CCCCC1C1CC1 + [H][H] → CC(C)C1CCCCC1C(=O)O | opening of the three-membered ring with hydrogen | -1.525 | -1.180 |
| O=C(O)C1CCCCC1C1CC1 + CO → COC(=O)C1CCCCC1C1CC1 + O | esterification with methanol | -0.231 | -0.172 |